## Conformers (calculated, gas phase, atoms numbered as in the SMILES, hydrogens last, from a machine-learned potential, ±0.004 eV)

### C1CCN[C@H]2NCCCC[C@H]2CC1

conformer,shape,ΔE (eV)
1,differs in other angles,0.000
2,differs in other angles,0.061
3,differs in other angles,0.102
4,differs in other angles,0.172
5,differs in other angles,0.211

### C1CCN[C@H]2NCN[C@H]3CCCC[C@]23CC1

conformer,shape,ΔE (eV)
1,N4 on C5 equatorial; C10 on C9 equatorial; C13 on C14 equatorial; C15 on C14 axial; N8 on C9 equatorial; C15 on C14 axial; C5 on C14 equatorial,0.000
2,differs in other angles,0.081
3,differs in other angles,0.126
4,differs in other angles,0.315
5,differs in other angles,0.340